**Deprotonation enthalpies, calculated (isolated molecules, 298.15 K, machine-learned potential, ±0.5 kcal/mol)**

C=CC(=O)C(=O)CN

| ion formed | atom | deprotonation enthalpy (kcal/mol) |
| --- | --- | --- |
| C=CC(=O)C(=O)[CH-]N | C | 347.8 |
| C=CC(=O)C(=O)C[NH-] | N | 370.0 |

Clc1cccc(Cc2cnn[nH]2)c1

| ion formed | atom | deprotonation enthalpy (kcal/mol) |
| --- | --- | --- |
| Clc1cccc(Cc2cnn[n-]2)c1 | N | 335.8 |